Distorted molecules: calculated positions (Å) and forces (eV/Å, ±0.009); atoms in the order of the SMILES, hydrogens last

C#CC/N=C\C(C)=O

Energy above the relaxed shape: 0.134 eV

atom x y z Fx Fy Fz
C1 -3.876 1.132 0.749 0.924 -0.031 -0.193
C2 -2.691 0.998 0.522 -1.040 -0.012 0.097
C3 -1.272 0.841 0.221 0.176 0.764 -0.283
N4 -0.731 -0.358 0.802 -0.702 -0.002 0.318
C5 0.418 -0.764 0.498 1.085 -2.160 0.721
C6 1.438 -0.172 -0.437 0.293 -0.178 0.145
C7 2.645 -1.040 -0.739 -0.931 1.166 -0.254
O8 1.315 0.944 -0.886 -0.144 0.288 -0.139
H9 -4.910 1.276 0.942 0.023 -0.034 0.016
H10 -1.077 0.891 -0.850 -0.240 -0.117 -0.111
H11 -0.728 1.710 0.595 0.016 0.011 0.194
H12 0.714 -1.755 1.002 -0.190 1.465 -0.793
H13 3.292 -0.466 -1.390 0.205 -0.134 -0.025
H14 2.290 -1.928 -1.218 0.013 -0.688 -0.274
H15 3.113 -1.283 0.188 0.512 -0.334 0.579

C=C(CO/C=C/CF)c1ccc(C#N)cc1

Energy above the relaxed shape: 1.326 eV

atom x y z Fx Fy Fz
C1 -0.788 -2.599 -1.107 -0.371 -3.122 -1.711
C2 -0.326 -1.487 -0.611 0.602 3.135 1.017
C3 0.241 -0.311 -1.508 -2.008 -2.583 2.619
O4 -0.520 0.813 -1.184 -1.219 -1.522 1.551
C5 -0.195 1.893 -1.798 2.803 2.601 -2.969
C6 0.825 1.999 -2.723 -0.781 0.082 0.380
C7 1.127 3.334 -3.363 -0.317 -0.671 0.862
F8 2.360 3.775 -2.908 0.212 0.398 0.272
C9 -0.381 -1.212 0.857 0.204 -1.347 0.358
C10 0.561 -0.383 1.465 0.219 1.420 0.494
C11 0.598 -0.161 2.854 -4.044 -3.684 -1.959
C12 -0.398 -0.890 3.658 2.760 1.905 -2.449
C13 -0.331 -0.637 5.016 -0.683 -0.067 7.162
N14 -0.355 -0.561 6.229 0.239 -0.094 -5.156
C15 -1.295 -1.754 3.062 -0.272 -0.660 0.332
C16 -1.267 -1.953 1.684 1.655 2.265 0.669
H17 -0.775 -2.733 -2.218 -0.097 -0.042 1.111
H18 -1.050 -3.523 -0.494 0.185 1.595 -0.856
H19 0.067 -0.612 -2.497 0.208 -0.126 -1.592
H20 1.256 -0.182 -1.235 1.144 0.315 -0.172
H21 -0.739 2.793 -1.532 -0.237 -0.304 0.128
H22 1.475 1.135 -2.998 -0.713 0.963 0.216
H23 0.358 4.089 -3.171 0.165 -0.122 0.412
H24 1.231 3.296 -4.419 0.018 -0.407 -1.045
H25 1.200 0.270 0.844 -0.238 -0.672 0.374
H26 1.244 0.535 3.194 1.870 1.908 1.622
H27 -1.979 -2.303 3.733 0.282 0.344 -0.671
H28 -1.982 -2.537 1.248 -1.588 -1.511 -0.998

CC(=O)C/C=N\C(=O)CCC(C)=O

Energy above the relaxed shape: 0.423 eV

atom x y z Fx Fy Fz
C1 -2.232 1.057 1.936 -1.269 -0.253 1.688
C2 -2.196 0.791 0.510 -0.940 -0.824 -2.974
O3 -2.814 -0.122 -0.040 0.722 0.814 0.878
C4 -1.372 1.766 -0.383 0.742 -0.742 1.862
C5 -1.441 1.424 -1.814 -2.723 1.437 -0.582
N6 -0.661 0.722 -2.479 1.893 -1.261 -0.595
C7 0.492 0.177 -1.863 -0.287 -0.257 0.506
O8 1.516 0.820 -1.713 -0.622 -0.735 -0.176
C9 0.297 -1.323 -1.438 1.845 2.365 0.069
C10 1.481 -1.733 -0.577 -0.596 -1.211 0.236
C11 1.553 -0.950 0.729 0.134 -0.213 0.050
C12 2.906 -1.039 1.466 -1.111 1.229 -0.749
O13 0.582 -0.334 1.138 0.848 -0.283 -0.010
H14 -1.244 0.915 2.325 0.590 -0.125 0.370
H15 -2.965 0.385 2.471 0.892 0.650 -0.716
H16 -2.512 2.094 2.134 0.042 -0.020 -0.076
H17 -1.733 2.763 -0.161 -0.003 0.297 -0.154
H18 -0.337 1.675 0.010 -0.476 0.265 -0.317
H19 -2.338 1.815 -2.385 0.945 -0.375 0.755
H20 0.227 -1.849 -2.345 0.084 -0.972 -1.160
H21 -0.631 -1.415 -0.955 -1.195 -0.013 0.776
H22 2.411 -1.654 -1.138 0.051 0.034 0.156
H23 1.353 -2.824 -0.289 0.283 1.107 -0.229
H24 2.803 -0.643 2.467 0.038 -0.019 0.146
H25 3.269 -2.043 1.463 0.240 -0.637 0.017
H26 3.599 -0.406 0.889 -0.126 -0.257 0.228

C[C@H](CO)OC(=O)CBr

Energy above the relaxed shape: 0.585 eV

atom x y z Fx Fy Fz
C1 -0.570 -1.654 0.784 -0.014 -0.035 -0.011
C2 -0.199 -0.195 0.913 0.029 -0.052 0.044
C3 -1.337 0.649 1.440 0.000 0.029 -0.034
O4 -0.981 2.007 1.584 -0.006 -0.023 0.003
O5 0.094 0.358 -0.396 0.183 0.176 -0.578
C6 1.298 0.070 -0.904 1.117 0.095 -0.816
O7 2.161 -0.541 -0.331 -0.062 -0.155 0.321
C8 1.566 0.609 -2.336 -9.366 1.040 2.907
Br9 0.467 -0.539 -3.521 0.518 0.220 0.126
H10 -0.826 -2.058 1.763 0.006 0.010 -0.008
H11 0.262 -2.228 0.384 -0.006 0.013 0.004
H12 -1.429 -1.769 0.123 0.010 0.005 0.010
H13 0.684 -0.063 1.534 0.013 0.003 -0.001
H14 -2.203 0.533 0.781 -0.002 0.003 0.001
H15 -1.612 0.290 2.430 0.010 -0.006 0.005
H16 -0.743 2.332 0.713 0.002 0.008 -0.005
H17 2.480 0.589 -2.599 6.322 -0.195 -1.762
H18 1.010 1.603 -2.396 1.247 -1.136 -0.207

OCCC(Cl)Cl

Energy above the relaxed shape: 4.044 eV

atom x y z Fx Fy Fz
O1 1.569 1.241 0.125 -13.800 2.962 3.113
C2 1.012 -0.073 0.472 -0.382 -5.530 3.923
C3 -0.546 -0.287 0.629 6.331 7.590 -7.411
C4 -1.039 0.197 -0.826 1.993 -1.154 2.340
Cl5 -0.707 -1.060 -1.986 0.477 -0.294 -0.731
Cl6 -2.634 0.394 -0.608 -5.678 0.578 0.063
H7 2.264 0.863 -0.010 13.836 -4.980 -3.044
H8 1.303 -0.556 1.605 0.188 2.153 -2.380
H9 1.408 -1.043 -0.104 -0.431 2.787 0.157
H10 -0.797 0.437 1.260 -1.592 2.868 2.646
H11 -0.939 -1.116 0.839 -2.310 -6.973 1.531
H12 -0.735 1.175 -1.137 1.367 -0.008 -0.206

COC(C=O)(C[Si](C)(C)C)OC

Energy above the relaxed shape: 8.038 eV

atom x y z Fx Fy Fz
C1 -1.548 -1.719 0.881 1.312 -3.288 -5.351
O2 -0.109 -1.629 0.641 -2.137 2.867 2.159
C3 0.327 -0.347 1.271 -0.520 1.452 -1.594
C4 1.745 -0.497 0.972 1.637 10.711 5.592
O5 2.484 0.487 1.378 -1.872 -3.614 -1.883
C6 -0.138 0.908 0.524 -5.328 -7.300 -3.813
Si7 -0.189 0.765 -1.518 1.640 2.324 1.895
C8 1.580 0.290 -2.151 -1.915 2.353 1.438
C9 -1.529 -0.349 -2.149 4.912 5.200 -3.558
C10 -0.473 2.650 -1.909 -8.597 -7.616 -6.749
O11 0.114 -0.134 2.685 -3.907 2.503 -6.550
C12 0.515 -1.217 3.246 5.013 10.044 13.187
H13 -1.757 -1.776 1.846 -0.656 -0.195 4.467
H14 -2.179 -0.936 0.443 0.556 -0.306 -0.362
H15 -1.685 -2.799 0.426 -0.702 2.286 0.722
H16 2.144 -1.280 0.631 3.023 -6.297 -3.121
H17 0.221 1.770 0.629 4.292 6.475 1.755
H18 -1.217 1.173 0.634 0.270 -0.848 0.479
H19 2.330 0.894 -1.642 -0.060 -0.200 0.202
H20 1.678 0.459 -3.176 0.102 -0.031 -1.745
H21 1.613 -0.702 -1.890 0.822 -2.533 0.343
H22 -1.452 -0.093 -3.198 0.002 -0.534 -0.624
H23 -1.194 -1.216 -1.948 1.480 -6.529 1.247
H24 -2.391 -0.048 -1.893 -6.434 1.534 2.401
H25 -0.520 2.761 -3.182 0.230 -0.399 3.303
H26 0.133 3.274 -1.645 6.864 6.806 3.335
H27 -1.539 2.932 -1.653 1.212 -0.137 0.017
H28 0.231 -0.988 4.452 -0.008 -1.599 -2.805
H29 1.559 -0.929 3.458 0.799 -1.587 -0.166
H30 0.442 -2.061 2.989 -2.032 -11.545 -4.220